## Calculated conformers of C[C@H]1OC[C@@H](C[C@H](N)O)[C@]2(NN)CC[C@H](P(C)C)[C@@H]12 (isolated molecules, atoms numbered as in the SMILES, hydrogens last, ±0.1 kcal/mol)

conformer: shape | energy above the lowest (kcal/mol)
- 1: C4-C5-C6-C7 -178°; C5-C6-C7-N8 51°; C6-C7-N8-H30 171°; C6-C7-O9-H32 14°; C5-C10-N11-N12 -174°; hydrogen bond N11-H···O3 2.27 Å | 0.00
- 2: C4-C5-C6-C7 -170°; C5-C6-C7-N8 177°; C6-C7-N8-H30 -37°; C6-C7-O9-H32 164°; C5-C10-N11-N12 -79°; hydrogen bond N11-H···O3 2.17 Å | 1.73
- 3: C4-C5-C6-C7 -179°; C5-C6-C7-N8 47°; C6-C7-N8-H30 -171°; C6-C7-O9-H32 16°; C5-C10-N11-N12 -175°; hydrogen bond N11-H···O3 2.27 Å | 2.00
- 4: C4-C5-C6-C7 -76°; C5-C6-C7-N8 -179°; C6-C7-N8-H30 76°; C6-C7-O9-H32 166°; C5-C10-N11-N12 -81°; hydrogen bond N11-H···O3 2.14 Å | 3.08
- 5: C4-C5-C6-C7 -177°; C5-C6-C7-N8 178°; C6-C7-N8-H30 -65°; C6-C7-O9-H32 -175°; C5-C10-N11-N12 -172°; hydrogen bond N11-H···O3 2.21 Å | 3.89